Conformers, calculated (gas phase, atoms numbered as in the SMILES, hydrogens last, ±0.4 kJ/mol)

CC(C)(C)c1cc(C(F)(F)F)cc(S)n1

conformer: shape | relative energy (kJ/mol)
- 1: C1-C2-C5-C6 0°; C6-C7-C8-F9 -154°; C12-C13-S14-H27 -180° | 0.0
- 2: C1-C2-C5-C6 -180°; C6-C7-C8-F9 -88°; C12-C13-S14-H27 -180° | 3.9

CC(C)(C)c1cc(N)nc(-c2ccccc2)c1

- 1: C1-C2-C5-C6 3°; C6-C7-N8-H28 -29°; N9-C10-C11-C12 -152° | 0.0
- 2: C1-C2-C5-C6 -121°; C6-C7-N8-H28 -30°; N9-C10-C11-C12 -24° | 0.4

CC(C)(C)c1cc(S(C)(=O)=O)cc(CN)n1

- 1: C1-C2-C5-C6 1°; C6-C7-S8-C9 -92°; C12-C13-C14-N15 123°; C13-C14-N15-H33 -62° | 0.0
- 2: C1-C2-C5-C6 2°; C6-C7-S8-C9 -88°; C12-C13-C14-N15 -128°; C13-C14-N15-H33 -172° | 1.9
- 3: C1-C2-C5-C6 -178°; C6-C7-S8-C9 100°; C12-C13-C14-N15 -10°; C13-C14-N15-H33 168° | 3.1
- 4: C1-C2-C5-C6 0°; C6-C7-S8-C9 -91°; C12-C13-C14-N15 -87°; C13-C14-N15-H33 178° | 3.3
- 5: C1-C2-C5-C6 180°; C6-C7-S8-C9 -91°; C12-C13-C14-N15 -128°; C13-C14-N15-H33 -54° | 3.5

CC(C)(C)c1cc(S)cc(Br)n1

- 1: C1-C2-C5-C6 0°; C6-C7-S8-H23 -180° | 0.0
- 2: C1-C2-C5-C6 -120°; C6-C7-S8-H23 0° | 0.6
- 3: C1-C2-C5-C6 -179°; C6-C7-S8-H23 -178° | 4.7
- 4: C1-C2-C5-C6 177°; C6-C7-S8-H23 0° | 5.3

CC(C)c1cc(C(=O)O)cc(CN)n1

- 1: C1-C2-C4-C5 -116°; C5-C6-C7-O8 0°; C6-C7-O9-H23 -180°; C10-C11-C12-N13 -129°; C11-C12-N13-H27 -53° | 0.0
- 2: C1-C2-C4-C5 -114°; C5-C6-C7-O8 0°; C6-C7-O9-H23 -180°; C10-C11-C12-N13 135°; C11-C12-N13-H27 168° | 2.7
- 3: C1-C2-C4-C5 -119°; C5-C6-C7-O8 180°; C6-C7-O9-H23 -180°; C10-C11-C12-N13 -180°; C11-C12-N13-H27 -57° | 2.7
- 4: C1-C2-C4-C5 -117°; C5-C6-C7-O8 178°; C6-C7-O9-H23 180°; C10-C11-C12-N13 -133°; C11-C12-N13-H27 -169° | 2.8
- 5: C1-C2-C4-C5 67°; C5-C6-C7-O8 -1°; C6-C7-O9-H23 -180°; C10-C11-C12-N13 -122°; C11-C12-N13-H27 61° | 3.0

CC(C)c1cc(C=O)nc(N(C)C)c1

- 1: C1-C2-C4-C5 61°; C5-C6-C7-O8 -1°; N9-C10-N11-C12 166° | 0.0
- 2: C1-C2-C4-C5 -127°; C5-C6-C7-O8 -1°; N9-C10-N11-C12 16° | 1.5
- 3: C1-C2-C4-C5 -63°; C5-C6-C7-O8 180°; N9-C10-N11-C12 166° | 13.0
- 4: C1-C2-C4-C5 129°; C5-C6-C7-O8 -179°; N9-C10-N11-C12 -166° | 14.6